## Computed electron affinities of radicals (gas phase, 298.15 K, ±0.4 kcal/mol)

| radical | anion | electron affinity (kcal/mol) |
| --- | --- | --- |
| [S]c1cscn1 | [S-]c1cscn1 | 55.7 |